Conformers of OB(O)N1CCC[C@H]2OC[C@H](/N=C\C3CNC3)[C@@H]21, calculated (gas phase, atoms numbered as in the SMILES, hydrogens last, machine-learned potential, ±0.004 eV)

conformer	shape	ΔE (eV)
1	H19-O1-B2-O3 4°; O1-B2-O3-H20 9°; O1-B2-N4-C5 19°; C10-C11-N12-C13 103°; N12-C13-C14-C15 -172°; B2 on N4 equatorial; O9 on C8 equatorial; C11 on C18 equatorial	0.000
2	H19-O1-B2-O3 1°; O1-B2-O3-H20 0°; O1-B2-N4-C5 6°; C10-C11-N12-C13 118°; N12-C13-C14-C15 164°	0.096
3	H19-O1-B2-O3 -2°; O1-B2-O3-H20 -3°; O1-B2-N4-C5 5°; C10-C11-N12-C13 118°; N12-C13-C14-C15 -92°	0.115
4	H19-O1-B2-O3 -167°; O1-B2-O3-H20 -169°; O1-B2-N4-C5 -165°; C10-C11-N12-C13 116°; N12-C13-C14-C15 -161°	0.175